# Bonds broken and formed (computed, gas phase, 298.15 K, bond dissociation enthalpies in kcal/mol, ±0.5 kcal/mol)

COc1ccc(O)c(C#N)c1 + hydrogen ([H][H]) → COc1ccc(O)cc1 + hydrogen cyanide (C#N); broken C-C in COc1ccc(O)c(C#N)c1 136.0, H-H in hydrogen ([H][H]) 104.1; formed C-H in COc1ccc(O)cc1 113.1, C-H in hydrogen cyanide (C#N) 126.3; ΔH 240.1 - 239.4 = 0.7 kcal/mol

C=CCNC(=O)CCO + water (O) → ethylene glycol (OCCO) + C=CCNC=O; broken C-C in C=CCNC(=O)CCO 90.8, O-H in water (O) 118.6; formed C-O in ethylene glycol (OCCO) 95.7, C-H in C=CCNC=O 94.1; ΔH 209.4 - 189.8 = 19.6 kcal/mol